## Acidities, calculated (isolated molecules, 298.15 K, ±0.03 eV)

### CCc1nncc(C(=O)Nc2cnncn2)c1OC

ion formed	atom	deprotonation enthalpy (eV)
CCc1nncc(C(=O)[N-]c2cnncn2)c1OC	N	14.040

### CCc1nncc(NC(=O)c2ccncc2)c1Br

ion formed	atom	deprotonation enthalpy (eV)
CCc1nncc([N-]C(=O)c2ccncc2)c1Br	N	14.018